## Electron affinities of radicals, computed (isolated molecules, 298.15 K, ±2 kJ/mol)

| radical | anion | electron affinity (kJ/mol) |
| --- | --- | --- |
| COC(=O)[C]1CCN(OC)CC1 | COC(=O)[C-]1CCN(OC)CC1 | 156 |
| CO[CH]C(=O)N=CCCO | CO[CH-]C(=O)N=CCCO | 188 |
| [CH2]C(=O)CC(=O)C=C(O)c1ccc(OC)cc1 | [CH2-]C(=O)CC(=O)C=C(O)c1ccc(OC)cc1 | 226 |
| COCC(=O)N=CCC[O] | COCC(=O)N=CCC[O-] | 238 |
| COC(=O)[C]1CC(N)OC1=O | COC(=O)[C-]1CC(N)OC1=O | 267 |
| COc1ccc(C(O)=CC(=O)[CH]C(C)=O)cc1 | COc1ccc(C(O)=CC(=O)[CH-]C(C)=O)cc1 | 297 |
| COc1ccc(C([O])=CC(=O)CC(C)=O)cc1 | COc1ccc(C([O-])=CC(=O)CC(C)=O)cc1 | 302 |